Distorted molecules: computed positions (Å), displacements from the relaxed shape (Å), forces (eV/Å, ±0.009) and work on the way back, half of force times distance (eV); atoms in the order of the SMILES, hydrogens last

# C=COCC(=C)C(N)=O

{"atoms": ["C", "C", "O", "C", "C", "C", "C", "N", "O", "H", "H", "H", "H", "H", "H", "H", "H", "H"],
 "positions": [[1.488, -1.117, -2.348], [0.722, -1.643, -1.439], [0.303, -1.102, -0.259], [0.563, 0.314, -0.144], [-0.165, 0.768, 1.058], [0.574, 1.303, 2.144], [-1.681, 0.707, 1.23], [-2.375, -0.028, 0.308], [-2.244, 1.406, 2.115], [1.886, -0.079, -2.31], [1.923, -1.615, -3.155], [0.547, -2.726, -1.383], [1.533, 0.454, -0.062], [0.163, 0.777, -1.061], [1.6, 1.423, 2.078], [0.075, 1.649, 2.953], [-1.85, -0.668, -0.215], [-3.32, -0.13, 0.458]],
 "displacements": [[-0.063, -0.04, -0.01], [-0.083, 0.021, -0.037], [0.054, -0.016, 0.046], [0.045, 0.008, -0.006], [-0.019, -0.027, -0.054], [0.014, -0.007, 0.027], [-0.036, -0.075, -0.005], [-0.078, -0.066, 0.01], [-0.015, -0.014, 0.024], [0.078, -0.049, 0.018], [0.005, 0.067, -0.006], [-0.016, -0.011, 0.052], [-0.062, -0.006, 0.01], [0.023, -0.066, -0.048], [-0.04, 0.072, -0.002], [0.024, -0.057, -0.032], [-0.054, 0.024, -0.037], [-0.034, -0.061, 0.022]],
 "forces": [[1.457, 3.134, -0.521], [-0.219, -2.272, 1.968], [-0.157, 0.421, -0.613], [-5.29, -1.265, -0.888], [1.316, 1.575, 3.55], [-2.452, -2.213, -4.93], [-0.673, 1.875, 1.238], [2.281, 1.517, 0.997], [1.155, -1.866, -1.945], [-0.713, -0.727, 0.222], [0.042, -1.253, -0.963], [-0.272, 0.554, -0.417], [4.676, 0.847, 0.367], [0.219, 0.098, 0.257], [1.818, 0.037, -0.17], [-1.456, 0.924, 2.359], [0.409, -1.052, -0.742], [-2.14, -0.333, 0.228]],
 "work": [[0.106], [0.051], [0.022], [0.121], [0.13], [0.076], [0.061], [0.134], [0.019], [0.008], [0.039], [0.012], [0.146], [0.007], [0.035], [0.082], [0.01], [-0.049]]}

Sum of the work: 1.009 eV. Energy above the relaxed shape: 0.990 eV

# O=C1CCC[C@@H]1c1ccncc1

{"atoms": ["O", "C", "C", "C", "C", "C", "C", "C", "C", "N", "C", "C", "H", "H", "H", "H", "H", "H", "H", "H", "H", "H", "H"],
 "positions": [[1.861, -1.621, 0.319], [0.969, -1.094, 0.931], [0.321, -1.629, 2.196], [-0.541, -0.478, 2.707], [-0.971, 0.239, 1.423], [0.3, 0.247, 0.575], [0.172, 0.504, -0.898], [-1.165, 0.737, -1.444], [-1.096, 0.973, -2.883], [-0.019, 0.994, -3.669], [1.155, 0.771, -3.071], [1.304, 0.529, -1.714], [1.074, -2.0, 2.887], [-0.3, -2.478, 1.898], [-1.386, -0.809, 3.305], [0.057, 0.196, 3.323], [-1.372, 1.235, 1.597], [-1.743, -0.352, 0.924], [0.982, 0.999, 0.994], [-1.975, 0.745, -0.947], [-2.044, 1.159, -3.37], [2.025, 0.788, -3.717], [2.284, 0.347, -1.3]],
 "displacements": [[0.0, 0.0, 0.0], [0.0, 0.0, 0.0], [0.0, 0.0, 0.0], [0.0, 0.0, 0.0], [0.0, 0.0, 0.0], [0.0, 0.0, 0.0], [0.0, 0.0, 0.0], [-0.11, 0.001, 0.068], [0.0, 0.0, 0.0], [0.0, 0.0, 0.0], [0.0, 0.0, 0.0], [0.0, 0.0, 0.0], [0.0, 0.0, 0.0], [0.0, 0.0, 0.0], [0.0, 0.0, 0.0], [0.0, 0.0, 0.0], [0.0, 0.0, 0.0], [0.0, 0.0, 0.0], [0.0, 0.0, 0.0], [0.0, 0.0, 0.0], [0.0, 0.0, 0.0], [0.0, 0.0, 0.0], [0.0, 0.0, 0.0]],
 "forces": [[0.02, -0.016, -0.015], [-0.011, 0.059, 0.033], [-0.012, -0.044, 0.0], [-0.017, 0.017, 0.014], [0.025, -0.003, -0.01], [0.211, -0.059, 0.04], [-2.484, 0.245, 0.207], [9.651, -0.073, -5.948], [-1.196, -0.188, 1.96], [-0.211, -0.079, 0.523], [0.094, -0.007, 0.013], [-0.469, 0.06, -0.12], [0.004, 0.0, 0.009], [0.001, 0.006, 0.003], [0.002, -0.005, -0.003], [0.002, 0.0, -0.006], [0.004, 0.004, 0.007], [0.007, -0.007, 0.009], [0.018, -0.002, 0.039], [-5.579, 0.059, 3.429], [-0.001, 0.041, -0.246], [-0.016, 0.001, 0.009], [-0.042, -0.005, 0.054]],
 "work": [[0.0], [0.0], [0.0], [0.0], [0.0], [0.0], [0.0], [0.733], [0.0], [0.0], [0.0], [0.0], [0.0], [0.0], [0.0], [0.0], [0.0], [0.0], [0.0], [0.0], [0.0], [0.0], [0.0]]}

Sum of the work: 0.733 eV. Energy above the relaxed shape: 0.688 eV

# C=C(/C=C/C(C)C)P(C)C

{"atoms": ["C", "C", "C", "C", "C", "C", "C", "P", "C", "C", "H", "H", "H", "H", "H", "H", "H", "H", "H", "H", "H", "H", "H", "H", "H", "H", "H"],
 "positions": [[-1.197, -2.307, -1.281], [-0.66, -1.457, -0.397], [0.132, -0.336, -0.993], [0.891, 0.536, -0.324], [1.836, 1.445, -1.022], [3.296, 1.331, -0.636], [1.29, 2.927, -0.478], [-0.998, -1.313, 1.517], [-2.218, -2.736, 1.504], [-2.041, 0.102, 1.51], [-1.761, -3.235, -0.836], [-0.98, -2.352, -2.252], [0.33, -0.4, -2.068], [0.818, 0.492, 0.845], [1.729, 1.465, -2.218], [3.228, 1.392, 0.644], [3.488, 0.322, -0.852], [3.931, 2.084, -0.913], [1.419, 3.026, 0.654], [0.208, 3.241, -0.814], [1.867, 3.681, -1.063], [-2.537, -2.73, 2.712], [-1.791, -3.728, 1.553], [-3.203, -2.606, 0.994], [-2.41, 0.117, 2.55], [-2.978, -0.114, 0.809], [-1.489, 0.928, 1.204]],
 "displacements": [[0.031, 0.039, -0.025], [0.056, -0.05, 0.045], [-0.024, 0.035, 0.015], [0.01, 0.023, -0.013], [0.063, -0.103, -0.099], [0.07, 0.022, -0.126], [-0.037, -0.023, 0.033], [-0.014, 0.077, 0.149], [0.003, -0.012, -0.072], [0.075, 0.042, 0.028], [0.105, -0.093, 0.067], [0.018, -0.018, 0.062], [0.12, -0.052, 0.025], [-0.04, 0.004, 0.069], [0.029, 0.004, -0.208], [-0.099, 0.023, 0.069], [-0.078, -0.001, -0.027], [0.049, 0.024, 0.038], [0.051, -0.032, 0.08], [-0.097, 0.092, 0.018], [-0.112, -0.025, -0.116], [0.031, -0.038, 0.102], [-0.03, -0.03, 0.143], [-0.124, 0.003, 0.081], [0.069, -0.023, 0.043], [-0.014, -0.07, 0.004], [0.087, -0.044, -0.033]],
 "forces": [[-1.886, -2.96, 5.661], [0.074, 2.436, 0.215], [0.535, -1.26, 0.095], [0.071, -1.238, 1.376], [-1.806, 4.05, -0.703], [-3.399, -1.264, 5.368], [-0.365, 0.257, -1.549], [1.058, -3.164, -2.664], [-1.484, 1.116, 4.709], [-4.083, -1.795, -0.421], [0.92, 1.871, -1.162], [0.799, 0.224, -3.741], [-0.461, 0.061, 0.157], [0.524, 0.499, -2.186], [-0.072, -0.353, 2.643], [0.562, -0.246, -3.378], [1.478, -1.116, -0.369], [1.483, 1.484, -1.155], [-0.122, -0.11, -1.68], [1.73, -1.267, 0.92], [0.097, -0.253, 0.952], [0.401, 0.223, -2.703], [0.243, -0.136, -0.942], [1.117, -0.241, -0.037], [0.073, 0.699, -0.445], [1.915, 0.824, 1.331], [0.6, 1.657, -0.294]],
 "work": [[0.158], [0.054], [0.028], [0.023], [0.231], [0.471], [0.022], [0.328], [0.178], [0.197], [0.078], [0.111], [0.027], [0.085], [0.277], [0.147], [0.052], [-0.032], [0.069], [0.134], [0.057], [0.136], [0.069], [0.071], [0.015], [0.04], [0.006]]}

Sum of the work: 3.029 eV. Energy above the relaxed shape: 3.221 eV

# CN(C)C/C(O)=C/OC(F)(F)F

{"atoms": ["C", "N", "C", "C", "C", "O", "C", "O", "C", "F", "F", "F", "H", "H", "H", "H", "H", "H", "H", "H", "H", "H"],
 "positions": [[-0.572, -0.062, -3.091], [-0.215, 0.295, -1.692], [-1.379, 0.911, -1.04], [0.154, -0.825, -0.917], [0.856, -0.163, 0.357], [1.6, 0.8, 0.122], [0.817, -0.824, 1.584], [1.467, -0.291, 2.651], [0.758, 0.023, 3.688], [0.007, -0.999, 4.129], [-0.144, 1.006, 3.461], [1.574, 0.344, 4.669], [-1.297, -0.822, -3.144], [-0.89, 0.73, -3.603], [0.35, -0.515, -3.502], [-2.293, 0.277, -1.017], [-1.198, 1.297, -0.012], [-1.703, 1.867, -1.652], [0.924, -1.277, -1.401], [-0.481, -1.434, -0.611], [1.398, 1.205, -0.768], [0.143, -1.643, 1.747]],
 "displacements": [[-0.017, 0.013, -0.05], [0.035, -0.052, -0.007], [0.033, -0.064, 0.029], [-0.07, -0.057, -0.04], [-0.034, 0.062, 0.005], [-0.072, -0.055, -0.024], [0.066, -0.034, 0.035], [-0.024, 0.033, 0.017], [0.0, 0.016, -0.021], [-0.017, 0.018, -0.032], [-0.055, -0.001, -0.003], [-0.009, -0.036, 0.0], [0.07, -0.007, -0.071], [-0.034, -0.06, 0.026], [0.019, -0.003, -0.004], [-0.03, -0.006, -0.006], [-0.032, -0.006, 0.049], [0.005, 0.025, 0.003], [-0.039, 0.036, 0.066], [0.095, 0.034, -0.009], [-0.018, 0.024, -0.036], [0.003, 0.019, 0.031]],
 "forces": [[3.321, -2.88, 2.665], [-2.297, 1.161, -0.84], [-1.384, 2.668, -1.053], [6.033, 6.745, 1.086], [-3.243, -6.687, 1.963], [3.062, 5.096, -1.685], [-1.156, 1.273, -3.458], [1.875, 0.047, -0.479], [-1.623, -0.044, 1.329], [-0.107, -0.388, 0.091], [0.743, 0.067, 0.121], [-0.02, 0.615, 0.101], [-1.283, -1.05, 0.146], [-0.963, 3.309, -2.004], [-0.474, 0.504, -0.218], [0.61, -0.009, 0.01], [0.255, -0.581, -0.679], [0.696, -1.805, 1.054], [2.178, -1.753, -1.507], [-6.184, -5.303, 2.33], [-0.081, -0.804, 0.924], [0.043, -0.182, 0.1]],
 "work": [[0.114], [0.067], [0.123], [0.425], [0.147], [0.23], [0.12], [0.026], [0.014], [0.004], [0.021], [0.011], [0.046], [0.109], [0.005], [0.009], [0.019], [0.019], [0.124], [0.394], [0.026], [0.0]]}

Sum of the work: 2.054 eV. Energy above the relaxed shape: 1.934 eV